Calculated enthalpies of homolysis (isolated molecules, 298.15 K, some bonds left out, ±2 kJ/mol):

Cc1ccc(CC(=O)CC2CCC2)cc1:

{"bond": "C-C", "radicals_formed": "[CH2]c1ccc(C)cc1 + O=[C]CC1CCC1", "enthalpy_of_homolysis_kj_per_mol": 300.3}
{"bond": "C-C", "radicals_formed": "Cc1ccc(C[C]=O)cc1 + [CH2]C1CCC1", "enthalpy_of_homolysis_kj_per_mol": 352.0}
{"bond": "C-H", "radicals_formed": "Cc1ccc([CH]C(=O)CC2CCC2)cc1 + [H]", "enthalpy_of_homolysis_kj_per_mol": 354.4}
{"bond": "C-C", "radicals_formed": "[CH2]C(=O)Cc1ccc(C)cc1 + [CH]1CCC1", "enthalpy_of_homolysis_kj_per_mol": 357.8}
{"bond": "C-H", "radicals_formed": "[CH2]c1ccc(CC(=O)CC2CCC2)cc1 + [H]", "enthalpy_of_homolysis_kj_per_mol": 373.8}
{"bond": "C-H", "radicals_formed": "Cc1ccc(CC(=O)[CH]C2CCC2)cc1 + [H]", "enthalpy_of_homolysis_kj_per_mol": 382.3}
{"bond": "C-C", "radicals_formed": "Cc1cc[c]cc1 + [CH2]C(=O)CC1CCC1", "enthalpy_of_homolysis_kj_per_mol": 409.3}
{"bond": "C-H", "radicals_formed": "Cc1ccc(CC(=O)C[C]2CCC2)cc1 + [H]", "enthalpy_of_homolysis_kj_per_mol": 412.8}
{"bond": "C-H", "radicals_formed": "Cc1ccc(CC(=O)CC2C[CH]C2)cc1 + [H]", "enthalpy_of_homolysis_kj_per_mol": 418.2}
{"bond": "C-H", "radicals_formed": "Cc1ccc(CC(=O)CC2[CH]CC2)cc1 + [H]", "enthalpy_of_homolysis_kj_per_mol": 421.7}
{"bond": "C-C", "radicals_formed": "[CH3] + O=C(Cc1cc[c]cc1)CC1CCC1", "enthalpy_of_homolysis_kj_per_mol": 433.1}
{"bond": "C-H", "radicals_formed": "Cc1c[c]c(CC(=O)CC2CCC2)cc1 + [H]", "enthalpy_of_homolysis_kj_per_mol": 470.1}
{"bond": "C-H", "radicals_formed": "Cc1[c]cc(CC(=O)CC2CCC2)cc1 + [H]", "enthalpy_of_homolysis_kj_per_mol": 470.5}

N#CCC(=O)CBr:

{"bond": "C-Br", "radicals_formed": "[CH2]C(=O)CC#N + [Br]", "enthalpy_of_homolysis_kj_per_mol": 256.3}
{"bond": "C-C", "radicals_formed": "[CH2]C#N + O=[C]CBr", "enthalpy_of_homolysis_kj_per_mol": 307.9}
{"bond": "C-C", "radicals_formed": "N#CC[C]=O + [CH2]Br", "enthalpy_of_homolysis_kj_per_mol": 347.6}
{"bond": "C-H", "radicals_formed": "N#C[CH]C(=O)CBr + [H]", "enthalpy_of_homolysis_kj_per_mol": 376.1}
{"bond": "C-H", "radicals_formed": "N#CCC(=O)[CH]Br + [H]", "enthalpy_of_homolysis_kj_per_mol": 383.3}
{"bond": "C-C", "radicals_formed": "[C]#N + [CH2]C(=O)CBr", "enthalpy_of_homolysis_kj_per_mol": 466.9}

N#CCC(=O)CC(=O)OO:

{"bond": "O-O", "radicals_formed": "N#CCC(=O)CC([O])=O + [OH]", "enthalpy_of_homolysis_kj_per_mol": 195.6}
{"bond": "C-C", "radicals_formed": "[CH2]C#N + O=[C]CC(=O)OO", "enthalpy_of_homolysis_kj_per_mol": 316.8}
{"bond": "C-C", "radicals_formed": "N#CC[C]=O + [CH2]C(=O)OO", "enthalpy_of_homolysis_kj_per_mol": 332.9}
{"bond": "C-O", "radicals_formed": "N#CCC(=O)C[C]=O + [O]O", "enthalpy_of_homolysis_kj_per_mol": 339.8}
{"bond": "C-H", "radicals_formed": "N#C[CH]C(=O)CC(=O)OO + [H]", "enthalpy_of_homolysis_kj_per_mol": 376.8}
{"bond": "C-H", "radicals_formed": "N#CCC(=O)[CH]C(=O)OO + [H]", "enthalpy_of_homolysis_kj_per_mol": 392.9}
{"bond": "O-H", "radicals_formed": "N#CCC(=O)CC(=O)O[O] + [H]", "enthalpy_of_homolysis_kj_per_mol": 405.1}
{"bond": "C-C", "radicals_formed": "[C]#N + [CH2]C(=O)CC(=O)OO", "enthalpy_of_homolysis_kj_per_mol": 466.8}

N#CCC(=O)CCO:

{"bond": "C-C", "radicals_formed": "[CH2]C#N + O=[C]CCO", "enthalpy_of_homolysis_kj_per_mol": 315.8}
{"bond": "C-C", "radicals_formed": "[CH2]C(=O)CC#N + [CH2]O", "enthalpy_of_homolysis_kj_per_mol": 343.9}
{"bond": "C-C", "radicals_formed": "N#CC[C]=O + [CH2]CO", "enthalpy_of_homolysis_kj_per_mol": 370.1}
{"bond": "C-H", "radicals_formed": "N#C[CH]C(=O)CCO + [H]", "enthalpy_of_homolysis_kj_per_mol": 373.5}
{"bond": "C-H", "radicals_formed": "N#CCC(=O)[CH]CO + [H]", "enthalpy_of_homolysis_kj_per_mol": 389.8}
{"bond": "C-H", "radicals_formed": "N#CCC(=O)C[CH]O + [H]", "enthalpy_of_homolysis_kj_per_mol": 399.2}
{"bond": "C-O", "radicals_formed": "[CH2]CC(=O)CC#N + [OH]", "enthalpy_of_homolysis_kj_per_mol": 400.3}
{"bond": "O-H", "radicals_formed": "N#CCC(=O)CC[O] + [H]", "enthalpy_of_homolysis_kj_per_mol": 449.2}
{"bond": "C-C", "radicals_formed": "[C]#N + [CH2]C(=O)CCO", "enthalpy_of_homolysis_kj_per_mol": 468.9}

N#CCC(=O)CF:

{"bond": "C-C", "radicals_formed": "[CH2]C#N + O=[C]CF", "enthalpy_of_homolysis_kj_per_mol": 313.1}
{"bond": "C-C", "radicals_formed": "N#CC[C]=O + [CH2]F", "enthalpy_of_homolysis_kj_per_mol": 352.7}
{"bond": "C-H", "radicals_formed": "N#C[CH]C(=O)CF + [H]", "enthalpy_of_homolysis_kj_per_mol": 374.9}
{"bond": "C-H", "radicals_formed": "N#CCC(=O)[CH]F + [H]", "enthalpy_of_homolysis_kj_per_mol": 380.9}
{"bond": "C-F", "radicals_formed": "[CH2]C(=O)CC#N + [F]", "enthalpy_of_homolysis_kj_per_mol": 427.6}
{"bond": "C-C", "radicals_formed": "[C]#N + [CH2]C(=O)CF", "enthalpy_of_homolysis_kj_per_mol": 461.1}

N#CCC(=O)CS:

{"bond": "C-S", "radicals_formed": "[CH2]C(=O)CC#N + [SH]", "enthalpy_of_homolysis_kj_per_mol": 282.6}
{"bond": "C-C", "radicals_formed": "[CH2]C#N + O=[C]CS", "enthalpy_of_homolysis_kj_per_mol": 313.9}
{"bond": "C-C", "radicals_formed": "N#CC[C]=O + [CH2]S", "enthalpy_of_homolysis_kj_per_mol": 332.1}
{"bond": "C-H", "radicals_formed": "N#CCC(=O)[CH]S + [H]", "enthalpy_of_homolysis_kj_per_mol": 337.4}
{"bond": "S-H", "radicals_formed": "N#CCC(=O)C[S] + [H]", "enthalpy_of_homolysis_kj_per_mol": 366.2}
{"bond": "C-H", "radicals_formed": "N#C[CH]C(=O)CS + [H]", "enthalpy_of_homolysis_kj_per_mol": 376.4}
{"bond": "C-C", "radicals_formed": "[C]#N + [CH2]C(=O)CS", "enthalpy_of_homolysis_kj_per_mol": 470.0}

N#CCCC(=O)Cc1ccc(C(F)(F)F)cc1:

{"bond": "C-C", "radicals_formed": "N#CCC[C]=O + [CH2]c1ccc(C(F)(F)F)cc1", "enthalpy_of_homolysis_kj_per_mol": 303.0}
{"bond": "C-C", "radicals_formed": "[CH2]C#N + [CH2]C(=O)Cc1ccc(C(F)(F)F)cc1", "enthalpy_of_homolysis_kj_per_mol": 324.9}
{"bond": "C-H", "radicals_formed": "N#CCCC(=O)[CH]c1ccc(C(F)(F)F)cc1 + [H]", "enthalpy_of_homolysis_kj_per_mol": 351.8}
{"bond": "C-C", "radicals_formed": "[CH2]CC#N + O=[C]Cc1ccc(C(F)(F)F)cc1", "enthalpy_of_homolysis_kj_per_mol": 357.7}
{"bond": "C-H", "radicals_formed": "N#C[CH]CC(=O)Cc1ccc(C(F)(F)F)cc1 + [H]", "enthalpy_of_homolysis_kj_per_mol": 391.4}
{"bond": "C-H", "radicals_formed": "N#CC[CH]C(=O)Cc1ccc(C(F)(F)F)cc1 + [H]", "enthalpy_of_homolysis_kj_per_mol": 393.0}
{"bond": "C-C", "radicals_formed": "[CH2]C(=O)CCC#N + FC(F)(F)c1cc[c]cc1", "enthalpy_of_homolysis_kj_per_mol": 405.6}
{"bond": "C-C", "radicals_formed": "N#CCCC(=O)Cc1cc[c]cc1 + F[C](F)F", "enthalpy_of_homolysis_kj_per_mol": 461.7}
{"bond": "C-H", "radicals_formed": "N#CCCC(=O)Cc1[c]cc(C(F)(F)F)cc1 + [H]", "enthalpy_of_homolysis_kj_per_mol": 474.3}
{"bond": "C-H", "radicals_formed": "N#CCCC(=O)Cc1c[c]c(C(F)(F)F)cc1 + [H]", "enthalpy_of_homolysis_kj_per_mol": 478.3}
{"bond": "C-F", "radicals_formed": "N#CCCC(=O)Cc1ccc([C](F)F)cc1 + [F]", "enthalpy_of_homolysis_kj_per_mol": 497.2}
{"bond": "C-C", "radicals_formed": "[C]#N + [CH2]CC(=O)Cc1ccc(C(F)(F)F)cc1", "enthalpy_of_homolysis_kj_per_mol": 504.5}

N#Cc1ccc(CC(=O)CBr)cc1:

{"bond": "C-Br", "radicals_formed": "[CH2]C(=O)Cc1ccc(C#N)cc1 + [Br]", "enthalpy_of_homolysis_kj_per_mol": 263.4}
{"bond": "C-C", "radicals_formed": "[CH2]c1ccc(C#N)cc1 + O=[C]CBr", "enthalpy_of_homolysis_kj_per_mol": 293.6}
{"bond": "C-C", "radicals_formed": "N#Cc1ccc(C[C]=O)cc1 + [CH2]Br", "enthalpy_of_homolysis_kj_per_mol": 343.6}
{"bond": "C-H", "radicals_formed": "N#Cc1ccc([CH]C(=O)CBr)cc1 + [H]", "enthalpy_of_homolysis_kj_per_mol": 350.7}
{"bond": "C-H", "radicals_formed": "N#Cc1ccc(CC(=O)[CH]Br)cc1 + [H]", "enthalpy_of_homolysis_kj_per_mol": 381.5}
{"bond": "C-C", "radicals_formed": "N#Cc1cc[c]cc1 + [CH2]C(=O)CBr", "enthalpy_of_homolysis_kj_per_mol": 406.6}
{"bond": "C-H", "radicals_formed": "N#Cc1c[c]c(CC(=O)CBr)cc1 + [H]", "enthalpy_of_homolysis_kj_per_mol": 476.0}
{"bond": "C-H", "radicals_formed": "N#Cc1[c]cc(CC(=O)CBr)cc1 + [H]", "enthalpy_of_homolysis_kj_per_mol": 479.6}
{"bond": "C-C", "radicals_formed": "[C]#N + O=C(CBr)Cc1cc[c]cc1", "enthalpy_of_homolysis_kj_per_mol": 558.3}